Enthalpies of isomers, computed (gas phase, 298.15 K, ±1.2 kJ/mol)

C17H26N2O2S:

isomer: relative enthalpy (kJ/mol)
- CN(C)[C@@]12CNCCC[C@@H]1C[C@H](S(=O)(=O)c1ccccc1)C2: 3.1
- CN(C)[C@@]12CNCCC[C@@H]1C[C@@H](S(=O)(=O)c1ccccc1)C2: 0.0
- CN(C)[C@@]12CNCCC[C@H]1C[C@@H](S(=O)(=O)c1ccccc1)C2: 10.6
- CN(C)[C@@]12CNCCC[C@H]1C[C@H](S(=O)(=O)c1ccccc1)C2: 11.4

C9H16ClNO2:

- CN[C@@H]1OCC[C@@H]2COC[C@H](Cl)[C@@H]21: 16.8
- CN[C@@H]1OCC[C@H]2COC[C@@H](Cl)[C@@H]21: 0.0
- CN[C@@H]1OCC[C@@H]2COC[C@@H](Cl)[C@H]21: 19.3
- CN[C@@H]1OCC[C@@H]2COC[C@H](Cl)[C@H]21: 13.9

C11H18N4O2S:

- NC[C@@]1(C(=O)O)CC[C@@H](NCc2cn[nH]c2)CS1: 0.0
- NC[C@@]1(C(=O)O)CC[C@H](NCc2cn[nH]c2)CS1: 1.6

C11H12Cl3F5O2S:

- C[C@@]1(Cl)CS[C@@H](Cl)[C@]2(Cl)C[C@]21[C@H](O)[C@H](O)C(F)(F)C(F)(F)F: 134.6
- C[C@@]1(Cl)CS[C@@H](Cl)[C@@]2(Cl)C[C@@]12[C@H](O)[C@@H](O)C(F)(F)C(F)(F)F: 0.0
- C[C@@]1(Cl)CS[C@H](Cl)[C@@]2(Cl)C[C@@]12[C@@H](O)[C@@H](O)C(F)(F)C(F)(F)F: 10.0

C14H16O3:

- C=C(CO/C=C\Cc1ccccc1)C(=O)OC: 0.0
- C=C(CO/C=C/Cc1ccccc1)C(=O)OC: 0.8

C11H18F3NO2S:

- CC(C)(C)[C@@H]1OC[C@H](CC(N)=O)[C@@H](C(F)(F)F)S1: 0.0
- CC(C)(C)[C@@H]1OC[C@@H](CC(N)=O)[C@@H](C(F)(F)F)S1: 7.8
- CC(C)(C)[C@@H]1OC[C@H](CC(N)=O)[C@H](C(F)(F)F)S1: 4.3
- CC(C)(C)[C@@H]1OC[C@@H](CC(N)=O)[C@H](C(F)(F)F)S1: 7.3